Calculated positions (Å), a molecule relaxed and distorted. Atoms in the order of the SMILES, hydrogens last

CP(C)CC(=O)Cc1ccncc1

Relaxed:
atom,x (Å),y (Å),z (Å)
C1,2.710,0.340,2.247
P2,1.876,0.885,0.710
C3,3.243,0.648,-0.491
C4,0.931,-0.670,0.331
C5,-0.214,-0.841,1.291
O6,-0.176,-1.655,2.188
C7,-1.407,0.093,1.132
C8,-1.986,0.054,-0.255
C9,-2.734,-1.040,-0.683
C10,-3.218,-1.061,-1.985
N11,-3.013,-0.083,-2.872
C12,-2.298,0.963,-2.453
C13,-1.768,1.077,-1.173
H14,3.243,-0.603,2.106
H15,3.416,1.108,2.563
H16,1.975,0.210,3.040
H17,4.011,1.397,-0.308
H18,3.686,-0.344,-0.408
H19,2.868,0.790,-1.504
H20,0.555,-0.567,-0.689
H21,1.584,-1.540,0.400
H22,-2.146,-0.202,1.874
H23,-1.065,1.105,1.357
H24,-2.937,-1.865,-0.013
H25,-3.802,-1.902,-2.334
H26,-2.142,1.752,-3.177
H27,-1.193,1.951,-0.895

7.684 eV higher:
atom,x (Å),y (Å),z (Å)
C1,2.882,0.204,2.083
P2,1.987,0.791,0.660
C3,3.246,0.537,-0.522
C4,1.058,-0.771,0.276
C5,-0.236,-0.995,1.025
O6,-0.160,-1.604,2.081
C7,-1.398,-0.001,1.074
C8,-1.940,0.030,-0.373
C9,-2.696,-1.112,-0.685
C10,-3.160,-1.171,-1.977
N11,-3.135,-0.030,-2.769
C12,-2.244,1.140,-2.385
C13,-1.606,1.034,-1.338
H14,3.192,-0.629,2.129
H15,3.420,1.139,2.635
H16,2.161,0.276,3.118
H17,4.093,1.468,-0.076
H18,3.633,-0.431,-0.450
H19,2.901,1.099,-1.427
H20,0.465,-0.447,-0.541
H21,1.663,-1.600,0.378
H22,-2.124,-0.135,1.836
H23,-0.964,1.292,1.297
H24,-2.969,-1.801,0.184
H25,-3.878,-1.966,-2.372
H26,-2.178,1.853,-3.173
H27,-1.087,1.962,-0.777